## Bond dissociation enthalpy by substituent, calculated (gas phase, 298.15 K, ±0.02 eV)

substituent: molecule, product, bond dissociation enthalpy (eV)
- methylsulfonyl: CS(=O)(=O)CC(O)CCc1ccccc1, CS(=O)(=O)CC(O)[CH]Cc1ccccc1 + [H], 4.302
- aminomethyl: NCCC(O)CCc1ccccc1, NCCC(O)[CH]Cc1ccccc1 + [H], 4.307
- acetamido: CC(=O)NCC(O)CCc1ccccc1, CC(=O)NCC(O)[CH]Cc1ccccc1 + [H], 4.313
- hydroxy: OCC(O)CCc1ccccc1, OCC(O)[CH]Cc1ccccc1 + [H], 4.317
- ethyl: CCCC(O)CCc1ccccc1, CCCC(O)[CH]Cc1ccccc1 + [H], 4.320
- tert-butyl: CC(C)(C)CC(O)CCc1ccccc1, CC(C)(C)CC(O)[CH]Cc1ccccc1 + [H], 4.331
- bromo: OC(CBr)CCc1ccccc1, OC([CH]Cc1ccccc1)CBr + [H], 4.337
- phenyl: OC(CCc1ccccc1)Cc1ccccc1, OC([CH]Cc1ccccc1)Cc1ccccc1 + [H], 4.369
- ethynyl: C#CCC(O)CCc1ccccc1, C#CCC(O)[CH]Cc1ccccc1 + [H], 4.370
- methoxy: COCC(O)CCc1ccccc1, COCC(O)[CH]Cc1ccccc1 + [H], 4.382
- amino: NCC(O)CCc1ccccc1, NCC(O)[CH]Cc1ccccc1 + [H], 4.386
- methylthio: CSCC(O)CCc1ccccc1, CSCC(O)[CH]Cc1ccccc1 + [H], 4.392

- acetamido: CC(=O)NCCC(C)C(C)(C)C, C[C](CCNC(C)=O)C(C)(C)C + [H], 4.148
- amino: CC(CCN)C(C)(C)C, C[C](CCN)C(C)(C)C + [H], 4.157
- isopropyl: CC(C)CCC(C)C(C)(C)C, C[C](CCC(C)C)C(C)(C)C + [H], 4.166
- cyclopropyl: CC(CCC1CC1)C(C)(C)C, C[C](CCC1CC1)C(C)(C)C + [H], 4.171
- methyl: CCCC(C)C(C)(C)C, CCC[C](C)C(C)(C)C + [H], 4.171
- acetoxy: CC(=O)OCCC(C)C(C)(C)C, C[C](CCOC(C)=O)C(C)(C)C + [H], 4.172
- hydroxy: CC(CCO)C(C)(C)C, C[C](CCO)C(C)(C)C + [H], 4.181
- trifluoromethyl: CC(CCC(F)(F)F)C(C)(C)C, C[C](CCC(F)(F)F)C(C)(C)C + [H], 4.185
- ethynyl: C#CCCC(C)C(C)(C)C, C#CCC[C](C)C(C)(C)C + [H], 4.186
- ethyl: CCCCC(C)C(C)(C)C, CCCC[C](C)C(C)(C)C + [H], 4.190
- formyl: CC(CCC=O)C(C)(C)C, C[C](CCC=O)C(C)(C)C + [H], 4.198
- dimethylamino: CC(CCN(C)C)C(C)(C)C, C[C](CCN(C)C)C(C)(C)C + [H], 4.205